Binding of pairs of molecules, computed (isolated molecules, best geometry found, against the relaxed molecules far apart, ±0.1 kcal/mol)

pair                           energy gained on contact (kcal/mol)
FC(F)F with CCCC               1.7
CCO with O=c1cc[nH]c(=O)[nH]1  11.6
[OH3+] with C#C                19.7